Computed conformers (isolated molecules, atoms numbered as in the SMILES, hydrogens last, ±0.1 kcal/mol)

O=C=C(CCl)CB(O)O

conformer: shape | relative energy (kcal/mol)
1: C2-C3-C4-Cl5 104°; C2-C3-C6-B7 -91°; C3-C6-B7-O8 165°; C6-B7-O8-H14 179°; C6-B7-O9-H15 -6° | 0.00
2: C2-C3-C4-Cl5 -107°; C2-C3-C6-B7 -118°; C3-C6-B7-O8 -155°; C6-B7-O8-H14 4°; C6-B7-O9-H15 0° | 2.58
3: C2-C3-C4-Cl5 -112°; C2-C3-C6-B7 -122°; C3-C6-B7-O8 0°; C6-B7-O8-H14 179°; C6-B7-O9-H15 179° | 3.55
4: C2-C3-C4-Cl5 110°; C2-C3-C6-B7 -98°; C3-C6-B7-O8 -131°; C6-B7-O8-H14 -179°; C6-B7-O9-H15 -179° | 4.06

O=C=C(CCl)CBr

1: C2-C3-C4-Cl5 -113°; C2-C3-C6-Br7 -112° | 0.00
2: C2-C3-C4-Cl5 -98°; C2-C3-C6-Br7 97° | 2.55

O=C=C(CCl)CCF

1: C2-C3-C4-Cl5 -108°; C2-C3-C6-C7 -105°; C3-C6-C7-F8 -61° | 0.00
2: C2-C3-C4-Cl5 -117°; C2-C3-C6-C7 -132°; C3-C6-C7-F8 59° | 0.27
3: C2-C3-C4-Cl5 -107°; C2-C3-C6-C7 -30°; C3-C6-C7-F8 59° | 0.68
4: C2-C3-C4-Cl5 -109°; C2-C3-C6-C7 19°; C3-C6-C7-F8 -177° | 1.48
5: C2-C3-C4-Cl5 92°; C2-C3-C6-C7 -128°; C3-C6-C7-F8 -72° | 1.61

O=C=C(CCl)COC(F)(F)F

1: C2-C3-C4-Cl5 111°; C2-C3-C6-O7 110°; C3-C6-O7-C8 165°; C6-O7-C8-F9 176° | 0.00
2: C2-C3-C4-Cl5 -112°; C2-C3-C6-O7 -111°; C3-C6-O7-C8 -175°; C6-O7-C8-F9 -179° | 0.03
3: C2-C3-C4-Cl5 98°; C2-C3-C6-O7 -103°; C3-C6-O7-C8 90°; C6-O7-C8-F9 -60° | 1.99
4: C2-C3-C4-Cl5 -101°; C2-C3-C6-O7 93°; C3-C6-O7-C8 171°; C6-O7-C8-F9 58° | 1.99

O=C=C(CCl)OC(F)(F)F

1: C2-C3-C4-Cl5 -104°; C2-C3-O6-C7 -91°; C3-O6-C7-F8 -177° | 0.00
2: C2-C3-C4-Cl5 109°; C2-C3-O6-C7 -72°; C3-O6-C7-F8 -179° | 0.95

O=C=C(CCl)Oc1ccccc1

1: C2-C3-C4-Cl5 107°; C2-C3-O6-C7 110°; C3-O6-C7-C8 -18° | 0.00
2: C2-C3-C4-Cl5 110°; C2-C3-O6-C7 -82°; C3-O6-C7-C8 1° | 0.13